## Conformers, calculated (gas phase, atoms numbered as in the SMILES, hydrogens last, ±0.004 eV)

### O=C1N[C@@H](CF)[C@H]1C(F)F

conformer  shape                                relative energy (eV)
1          N3-C4-C5-F6 -72°; C4-C7-C8-F9 -67°   0.000
2          N3-C4-C5-F6 52°; C4-C7-C8-F9 -177°   0.051
3          N3-C4-C5-F6 -175°; C4-C7-C8-F9 -67°  0.097
4          N3-C4-C5-F6 33°; C4-C7-C8-F9 49°     0.174

### N#Cc1ncc2c(/C=C/N3CC[C@@H]([N+](=O)[O-])C3)n[nH]c2n1

conformer  shape                                                       relative energy (eV)
1          C6-C7-C8-C9 176°; C8-C9-N10-C11 -6°; C12-C13-N14-O15 -178°  0.000
2          C6-C7-C8-C9 179°; C8-C9-N10-C11 11°; C12-C13-N14-O15 89°    0.006
3          C6-C7-C8-C9 -6°; C8-C9-N10-C11 -9°; C12-C13-N14-O15 180°    0.007
4          C6-C7-C8-C9 -178°; C8-C9-N10-C11 -175°; C12-C13-N14-O15 9°  0.012
5          C6-C7-C8-C9 6°; C8-C9-N10-C11 -158°; C12-C13-N14-O15 -158°  0.016

### C=C(/C=C\Cc1ccccc1)OC(F)(F)F

conformer  shape                                                                                           relative energy (eV)
1          C1-C2-C3-C4 -178°; C3-C4-C5-C6 -108°; C4-C5-C6-C7 66°; C1-C2-O12-C13 -1°; C2-O12-C13-F14 -180°  0.000
2          C1-C2-C3-C4 -169°; C3-C4-C5-C6 -114°; C4-C5-C6-C7 83°; C1-C2-O12-C13 0°; C2-O12-C13-F14 -179°   0.005
3          C1-C2-C3-C4 49°; C3-C4-C5-C6 131°; C4-C5-C6-C7 -68°; C1-C2-O12-C13 -129°; C2-O12-C13-F14 -76°   0.011
4          C1-C2-C3-C4 174°; C3-C4-C5-C6 -166°; C4-C5-C6-C7 83°; C1-C2-O12-C13 0°; C2-O12-C13-F14 60°      0.025